Calculated reaction energies (gas phase, 298.15 K, ±3 kJ/mol)

reaction	type	ΔH (kJ/mol)
C=NC(=O)CS(C)(=O)=O + ClCl = C=NC(=O)CS(=O)(=O)CCl + Cl	chlorination of a saturated carbon	-95
CC(C)(C)CNC(=O)c1cccc(C2CC2)c1 + C = CC(C)(C)CNC=O + Cc1cccc(C2CC2)c1	exchange of groups with methane	37